Geometry (calculated, isolated molecules, Å, at the energy minimum):

O=C(Oc1cnco1)[C@]12NC[C@H]3CSCC[C@H]3[C@@H]1CCCS2, C15H20N2O3S2:

42
C15H20N2O3S2
H -0.98 -2.52 3.24
H -3.10 0.72 -1.37
C -2.55 1.37 -2.06
C -0.85 0.27 0.32
H 4.29 0.16 -0.30
H -2.00 -0.33 2.82
C 0.90 -1.54 -0.42
C -0.85 -0.42 -2.50
C -0.36 1.28 -0.74
C 4.66 -2.78 0.76
N 5.21 -1.72 0.29
H -1.17 -2.29 -1.76
C -0.57 -1.15 -0.21
O 1.30 -2.23 -1.31
C -0.50 2.75 -0.31
H -2.98 1.22 -3.05
H 5.12 -3.70 1.04
C -0.38 0.57 1.74
S -1.24 -2.42 0.93
H -0.53 -0.13 3.76
C -0.55 -1.86 2.50
O 1.73 -1.05 0.57
C -1.07 1.03 -2.08
H 0.53 -2.00 2.50
C -0.92 -0.41 2.78
H -0.74 1.56 2.01
H -1.99 4.24 0.19
C -1.94 3.19 -0.12
H 0.20 -0.57 -2.75
O 3.31 -2.69 0.92
N -1.30 -1.33 -1.45
H -2.45 2.60 0.64
H -0.05 3.37 -1.09
H -1.95 0.30 0.34
C 3.02 -1.44 0.48
H -0.59 1.67 -2.83
H 0.06 2.93 0.61
S -2.88 3.10 -1.66
H 0.71 1.10 -0.89
H 0.71 0.61 1.79
H -1.44 -0.64 -3.39
C 4.16 -0.83 0.10

Rotational constants (GHz): 0.437, 0.161, 0.151

CCO/C(CC(=O)N[C@]1(Cl)[C@H]([C@H](C)CO)C[C@@]1(F)NN)=N/O, C12H22ClFN4O4:

44
C12H22ClFN4O4
N -0.91 -0.37 0.26
C -0.77 2.05 0.81
H 4.91 -2.14 2.91
O -1.77 -0.55 2.37
H -1.17 -3.07 0.83
H 0.88 1.06 -4.23
H -2.75 -0.53 -1.91
H 1.32 2.11 -2.87
H 0.45 3.29 -0.59
H 3.36 -3.29 1.32
O 1.69 -2.37 2.12
O -2.09 -0.96 -2.48
C 0.85 -2.51 1.09
Cl -3.26 0.87 -0.08
H -0.73 -0.97 -0.54
C -1.16 -1.03 1.45
N -2.50 2.98 2.08
C 0.49 1.63 -3.39
H -2.13 0.80 -3.59
C 3.09 -2.36 1.81
H 3.63 -2.99 3.79
H -1.00 -0.46 -4.09
F -0.13 1.63 1.96
C -0.30 0.73 -2.44
N -1.56 3.19 1.03
C -0.83 1.56 -1.29
H 0.68 -2.95 -1.84
C 0.19 2.26 -0.36
C -1.46 0.91 -0.02
H 0.37 -0.05 -2.06
C 3.83 -2.17 3.10
O 0.24 -2.74 -1.01
C -0.59 -2.44 1.49
H -0.69 -2.79 2.52
H -1.54 2.29 -1.65
H 3.54 -1.23 3.58
H 1.09 1.66 -0.22
C -1.42 0.04 -3.22
H 3.28 -1.55 1.10
H -2.07 3.10 2.99
N 1.31 -2.67 -0.09
H -0.15 2.42 -3.79
H -3.26 3.63 1.96
H -0.95 3.98 1.21

Rotational constants (GHz): 0.325, 0.202, 0.169

CCO/C(CC(=O)N[C@]1(Cl)[C@H]([C@@H](C)CO)C[C@]1(F)NN)=N/O, C12H22ClFN4O4:

44
C12H22ClFN4O4
C 0.38 0.50 1.36
C -1.99 -5.40 -1.09
H 0.20 0.12 -0.70
Cl -0.69 -0.50 2.38
H -1.04 0.07 -3.09
C 1.29 -2.03 -1.29
H 2.90 -0.44 2.20
H -3.01 -5.73 -1.26
H -1.76 4.06 0.68
C -0.12 1.95 1.12
H -2.83 1.74 0.58
F 1.31 1.28 3.43
H -2.71 1.76 -1.18
C 1.30 -1.39 0.10
C -2.17 1.51 -0.26
H -1.99 -3.93 -2.69
N 0.70 -0.16 0.14
O -0.35 -0.36 -2.58
C 1.63 1.12 2.07
C -0.87 2.29 -0.15
H -2.48 -3.29 -1.12
H 1.89 -2.93 -1.23
H 4.22 1.98 1.85
H -1.31 -6.09 -1.60
C -1.82 -4.00 -1.62
C 1.33 2.44 1.36
N 3.95 1.25 2.49
O -0.46 -3.62 -1.35
H -0.73 2.21 1.98
H 1.89 2.52 0.43
H 1.45 3.34 1.95
O 1.80 -1.93 1.06
H -0.23 2.08 -1.02
N -0.94 -1.63 -2.32
H 3.65 1.67 3.36
H -0.16 5.44 -0.32
H -2.01 0.43 -0.25
H -1.78 -5.43 -0.02
C -1.18 3.78 -0.21
O 0.04 4.51 -0.27
N 2.88 0.53 1.89
C -0.10 -2.38 -1.71
H 1.72 -1.34 -2.01
H -1.79 3.99 -1.09

Rotational constants (GHz): 0.350, 0.179, 0.148

CCO/C(CC(=O)N[C@]1(Cl)[C@H]([C@@H](C)CO)C[C@@]1(F)NN)=N/O, C12H22ClFN4O4:

44
C12H22ClFN4O4
H 1.70 3.31 2.66
H -1.79 -1.08 -3.15
H 0.03 3.64 3.09
O 0.57 -1.09 -2.30
Cl 1.36 -1.80 0.85
H -4.27 -3.33 -0.44
H 1.60 3.31 -0.56
C -3.33 -3.75 -0.80
H 3.45 0.61 1.39
H -0.36 2.43 -0.39
F 1.81 1.47 -1.33
C 1.25 0.87 1.45
H 2.71 -0.87 -1.82
O 1.11 3.79 0.11
O -2.70 -2.79 -1.67
H 0.85 2.21 3.74
H 4.26 0.73 -2.34
H -2.21 -3.29 0.99
H -0.78 3.67 0.79
N -3.27 -1.16 -0.20
H -2.89 -4.92 0.94
H -1.47 -4.52 -0.04
C 2.67 1.17 0.88
C 1.03 -0.12 0.27
H 2.96 2.21 0.78
H 1.29 0.33 2.39
H -3.54 -4.59 -1.45
C -2.65 -1.52 -1.26
C -1.80 -0.66 -2.14
N 3.18 -0.38 -1.06
H 5.11 -0.37 -1.47
C -0.36 -0.64 -1.65
N -0.20 -0.08 -0.42
H -2.19 0.35 -2.15
C 2.29 0.47 -0.42
C 0.28 2.04 1.65
C 0.74 2.84 2.86
C -2.42 -4.14 0.34
C 0.01 2.98 0.48
H -1.04 0.18 0.09
H -3.64 0.39 0.78
N 4.37 0.31 -1.43
H -0.69 1.59 1.90
O -3.04 0.23 0.05

Rotational constants (GHz): 0.378, 0.185, 0.160